Computed effects of one substituent (gas phase, 298.15 K, from a machine-learned potential, ±0.5 kcal/mol)

Bond dissociation enthalpy

substituent,molecule,product,bond dissociation enthalpy (kcal/mol)
phenyl,CSCC(F)c1ccccc1,[CH2]SC + F[CH]c1ccccc1,72.5
H,CSCCF,[CH2]SC + [CH2]F,83.7
2-oxopropyl,CSCC(F)CC(C)=O,[CH2]SC + CC(=O)C[CH]F,84.9
cyanomethyl,CSCC(F)CC#N,[CH2]SC + N#CC[CH]F,85.6
fluoro,CSCC(F)F,[CH2]SC + F[CH]F,87.4
trifluoromethoxy,CSCC(F)OC(F)(F)F,[CH2]SC + F[CH]OC(F)(F)F,88.0

substituent,molecule,product,bond dissociation enthalpy (kcal/mol)
H,CSC(=O)C[Si](C)(C)C,C[S] + C[Si](C)(C)C[C]=O,75.1
chloro,C[Si](C)(C)CC(=O)SCCl,C[Si](C)(C)C[C]=O + [S]CCl,76.1
methylsulfinyl,CS(=O)CSC(=O)C[Si](C)(C)C,CS(=O)C[S] + C[Si](C)(C)C[C]=O,76.7
cyano,C[Si](C)(C)CC(=O)SCC#N,C[Si](C)(C)C[C]=O + N#CC[S],77.6
4-methoxyphenyl,COc1ccc(CSC(=O)C[Si](C)(C)C)cc1,COc1ccc(C[S])cc1 + C[Si](C)(C)C[C]=O,78.2
4-pyridyl,C[Si](C)(C)CC(=O)SCc1ccncc1,C[Si](C)(C)C[C]=O + [S]Cc1ccncc1,78.4

Proton affinity

substituent,molecule,product,proton affinity (kcal/mol)
cyano,N#CN1CCN(O)CC1,N#C[NH+]1CCN(O)CC1,192.8
nitro,O=[N+]([O-])N1CCN(O)CC1,O=[N+]([O-])[NH+]1CCN(O)CC1,197.1
trifluoromethyl,ON1CCN(C(F)(F)F)CC1,ON1CC[NH+](C(F)(F)F)CC1,204.5
fluoro,ON1CCN(F)CC1,ON1CC[NH+](F)CC1,208.6
ethynyl,C#CN1CCN(O)CC1,C#C[NH+]1CCN(O)CC1,209.6
chloro,ON1CCN(Cl)CC1,ON1CC[NH+](Cl)CC1,211.1
mercapto,ON1CCN(S)CC1,ON1CC[NH+](S)CC1,214.1
bromo,ON1CCN(Br)CC1,ON1CC[NH+](Br)CC1,214.8
methylthio,CSN1CCN(O)CC1,CS[NH+]1CCN(O)CC1,219.6
methoxy,CON1CCN(O)CC1,CO[NH+]1CCN(O)CC1,219.7
vinyl,C=CN1CCN(O)CC1,C=C[NH+]1CCN(O)CC1,221.1
acetamido,CC(=O)NN1CCN(O)CC1,CC(=O)N[NH+]1CCN(O)CC1,222.4
amino,NN1CCN(O)CC1,N[NH+]1CCN(O)CC1,223.1
acetoxy,CC(=O)ON1CCN(O)CC1,CC(=O)O[NH+]1CCN(O)CC1,223.4
H,ON1CCNCC1,ON1CC[NH2+]CC1,224.0
hydroxymethyl,OCN1CCN(O)CC1,OC[NH+]1CCN(O)CC1,224.1
phenyl,ON1CCN(c2ccccc2)CC1,ON1CC[NH+](c2ccccc2)CC1,227.5
dimethylamino,CN(C)N1CCN(O)CC1,CN(C)[NH+]1CCN(O)CC1,227.6
cyclopropyl,ON1CCN(C2CC2)CC1,ON1CC[NH+](C2CC2)CC1,228.1
methyl,CN1CCN(O)CC1,C[NH+]1CCN(O)CC1,228.2
ethyl,CCN1CCN(O)CC1,CC[NH+]1CCN(O)CC1,230.5
aminomethyl,NCN1CCN(O)CC1,NC[NH+]1CCN(O)CC1,231.0
benzyl,ON1CCN(Cc2ccccc2)CC1,ON1CC[NH+](Cc2ccccc2)CC1,232.1
isopropyl,CC(C)N1CCN(O)CC1,CC(C)[NH+]1CCN(O)CC1,232.8
tert-butyl,CC(C)(C)N1CCN(O)CC1,CC(C)(C)[NH+]1CCN(O)CC1,234.5